# Proton affinities (computed, isolated molecules, 298.15 K, machine-learned potential, ±0.02 eV)

## COP(=O)(OC)OCC1CC1

ion formed: atom; proton affinity (eV)
- COP(=[OH+])(OC)OCC1CC1: O; 9.343
- COP(=O)(OC)[OH+]CC1CC1: O; 8.214
- COP(=O)(OCC1CC1)[OH+]C: O; 8.100

## CC(C)c1ccc(C=O)[nH]1

- CC(C)c1ccc(C=[OH+])[nH]1: O; 9.397

## O=C(Nc1ccc2ccccc2c1)NC1CCCCC1

- [OH+]=C(Nc1ccc2ccccc2c1)NC1CCCCC1: O; 9.734

## C#Cc1cnc(C=O)nc1

- C#Cc1cnc(C=O)[nH+]c1: N; 9.180
- C#Cc1cnc(C=[OH+])nc1: O; 8.570

## O=Cc1cc(C(F)(F)F)on1

- O=Cc1cc(C(F)(F)F)o[nH+]1: N; 8.079
- [OH+]=Cc1cc(C(F)(F)F)on1: O; 7.699

## CC(=O)Oc1nccc(N)n1

- CC(=O)Oc1nc(N)cc[nH+]1: N; 10.001
- CC(=O)Oc1nccc(N)[nH+]1: N; 9.639
- CC(=O)Oc1nccc([NH3+])n1: N; 8.557